Calculated bond dissociation enthalpy by substituent (isolated molecules, 298.15 K, machine-learned potential, ±0.03 eV)

substituent	molecule	product	bond dissociation enthalpy (eV)
hydroxy	NCCOC(=O)C(O)O	NCCOC(=O)C([O])O + [H]	4.636
mercapto	NCCOC(=O)C(O)S	NCCOC(=O)C([O])S + [H]	4.636
fluoro	NCCOC(=O)C(O)F	NCCOC(=O)C([O])F + [H]	4.704
acetyl	CC(=O)C(O)C(=O)OCCN	CC(=O)C([O])C(=O)OCCN + [H]	4.717
H	NCCOC(=O)CO	NCCOC(=O)C[O] + [H]	4.748
aminomethyl	NCCOC(=O)C(O)CN	NCCOC(=O)C([O])CN + [H]	4.764
hydroxymethyl	NCCOC(=O)C(O)CO	NCCOC(=O)C([O])CO + [H]	4.780
carbamoyl	NCCOC(=O)C(O)C(N)=O	NCCOC(=O)C([O])C(N)=O + [H]	4.797
nitro	NCCOC(=O)C(O)[N+](=O)[O-]	NCCOC(=O)C([O])[N+](=O)[O-] + [H]	4.818
phenyl	NCCOC(=O)C(O)c1ccccc1	NCCOC(=O)C([O])c1ccccc1 + [H]	4.820
chloro	NCCOC(=O)C(O)Cl	NCCOC(=O)C([O])Cl + [H]	4.844
carboxy	NCCOC(=O)C(O)C(=O)O	NCCOC(=O)C([O])C(=O)O + [H]	4.886